A relaxed molecule: calculated positions (bohr); atoms in the order of the SMILES, hydrogens last

23
C11H12
C -1.569 5.519 2.199
C -2.833 3.439 1.554
C -2.734 2.232 -1.000
C -1.611 -0.424 -0.897
C -1.423 -1.709 -3.455
C 0.731 -3.042 -3.714
C 2.210 -2.748 -1.421
C 3.729 -4.135 0.092
C 3.684 -2.978 2.612
C 2.107 -0.967 2.644
C 1.168 -0.530 0.011
H -0.393 6.502 0.845
H -1.682 6.296 4.082
H -3.987 2.495 2.964
H -4.639 2.119 -1.791
H -1.605 3.398 -2.277
H -2.770 -1.600 0.351
H -2.914 -1.595 -4.851
H 1.218 -4.218 -5.309
H 4.672 -5.882 -0.373
H 4.760 -3.660 4.207
H 1.788 0.292 4.215
H 2.084 1.199 -0.691

Bonds of each atom but hydrogen, with their lengths:
C1: C2 2.518, H12 2.045, H13 2.040
C2: C1 2.518, C3 2.827, H14 2.052
C3: C2 2.827, C4 2.885, H15 2.066, H16 2.065
C4: C3 2.885, C5 2.869, C11 2.925, H17 2.070
C5: C4 2.869, C6 2.546, H18 2.046
C6: C5 2.546, C7 2.744, H19 2.041
C7: C6 2.744, C8 2.553, C11 2.838
C8: C7 2.553, C9 2.773, H20 2.039
C9: C8 2.773, C10 2.556, H21 2.041
C10: C9 2.556, C11 2.829, H22 2.038
C11: C4 2.925, C7 2.838, C10 2.829, H23 2.079

Double bonds: C1=C2, C5=C6, C7=C8, C9=C10

SMILES: C=CC[C@H]1C=CC2=CC=C[C@@H]21